Bond dissociation enthalpies (calculated, isolated molecules, 298.15 K, machine-learned potential, ±1.9 kJ/mol)

**NCCC#CCS**

bond: radicals formed; bond dissociation enthalpy (kJ/mol)
C-C: [CH2]CN + [C]#CCS; 529
C-C: [C]#CCCN + [CH2]S; 487
N-H: [NH]CCC#CCS + hydrogen atom ([H]); 421
C-H: N[CH]CC#CCS + hydrogen atom ([H]); 386
C-H: NC[CH]C#CCS + hydrogen atom ([H]); 375
S-H: NCCC#CC[S] + hydrogen atom ([H]); 366
C-N: amino radical ([NH2]) + [CH2]CC#CCS; 366
C-H: NCCC#C[CH]S + hydrogen atom ([H]); 353
C-C: [CH2]N + [CH2]C#CCS; 301
C-S: [CH2]C#CCCN + sulfanyl radical ([SH]); 258

**CCC#CCC(C)(C)C**

C-C: [C]#CCC + [CH2]C(C)(C)C; 526
C-C: ethyl radical ([CH2]C) + [C]#CCC(C)(C)C; 518
C-H: [CH2]C(C)(C)CC#CCC + hydrogen atom ([H]); 429
C-H: [CH2]CC#CCC(C)(C)C + hydrogen atom ([H]); 428
C-H: CCC#C[CH]C(C)(C)C + hydrogen atom ([H]); 375
C-C: CCC#CC[C](C)C + methyl radical ([CH3]); 372
C-H: C[CH]C#CCC(C)(C)C + hydrogen atom ([H]); 369
C-C: methyl radical ([CH3]) + [CH2]C#CCC(C)(C)C; 327
C-C: [CH2]C#CCC + tert-butyl radical (C[C](C)C); 320

**CC(=O)n1cccc1**

C-H: CC(=O)n1[c]ccc1 + hydrogen atom ([H]); 500
C-H: CC(=O)n1c[c]cc1 + hydrogen atom ([H]); 499
C-H: [CH2]C(=O)n1cccc1 + hydrogen atom ([H]); 411
C-C: methyl radical ([CH3]) + O=[C]n1cccc1; 377
C-N: acetyl radical (C[C]=O) + C1=C[N]C=C1; 352

**CS(=O)CN=CBr**

C-H: [CH2]S(=O)CN=CBr + hydrogen atom ([H]); 427
C-H: CS(=O)CN=[C]Br + hydrogen atom ([H]); 415
C-H: CS(=O)[CH]N=CBr + hydrogen atom ([H]); 370
C-N: [CH2]S(C)=O + [N]=CBr; 323
C-Br: [CH]=NCS(C)=O + bromine atom ([Br]); 305
C-S: methyl radical ([CH3]) + O=[S]CN=CBr; 232
C-S: C[S]=O + [CH2]N=CBr; 170

**CCCC(C)C[N+](=O)[O-]**

C-H: [CH2]C(CCC)C[N+](=O)[O-] + hydrogen atom ([H]); 426
C-H: [CH2]CCC(C)C[N+](=O)[O-] + hydrogen atom ([H]); 425
C-H: CC[CH]C(C)C[N+](=O)[O-] + hydrogen atom ([H]); 415
C-H: C[CH]CC(C)C[N+](=O)[O-] + hydrogen atom ([H]); 410
C-H: CCCC(C)[CH][N+](=O)[O-] + hydrogen atom ([H]); 405
C-H: CCC[C](C)C[N+](=O)[O-] + hydrogen atom ([H]); 401
C-C: C[CH]CCC + [CH2][N+](=O)[O-]; 374
C-C: methyl radical ([CH3]) + [CH2]CC(C)C[N+](=O)[O-]; 372
C-C: CCC[CH]C[N+](=O)[O-] + methyl radical ([CH3]); 371
C-C: ethyl radical ([CH2]C) + [CH2]C(C)C[N+](=O)[O-]; 371
C-C: [CH2]CC + C[CH]C[N+](=O)[O-]; 367
C-N: [CH2]C(C)CCC + O=[N+][O-]; 262

**CC(C)c1ccc(F)o1**

C-F: CC(C)c1cc[c]o1 + fluorine atom ([F]); 545
C-H: CC(C)c1c[c]c(F)o1 + hydrogen atom ([H]); 509
C-H: CC(C)c1[c]cc(F)o1 + hydrogen atom ([H]); 501
C-C: isopropyl radical (C[CH]C) + Fc1cc[c]o1; 467
C-H: [CH2]C(C)c1ccc(F)o1 + hydrogen atom ([H]); 429
C-H: C[C](C)c1ccc(F)o1 + hydrogen atom ([H]); 345
C-C: methyl radical ([CH3]) + C[CH]c1ccc(F)o1; 308

**N#CC=CC=CS**

C-C: [C]#N + [CH]=CC=CS; 563
C-C: [CH]=CC#N + [CH]=CS; 507
C-H: N#C[C]=CC=CS + hydrogen atom ([H]); 454
C-H: N#CC=CC=[C]S + hydrogen atom ([H]); 445
C-H: N#CC=[C]C=CS + hydrogen atom ([H]); 427
C-H: N#CC=C[C]=CS + hydrogen atom ([H]); 427
C-S: [CH]=CC=CC#N + sulfanyl radical ([SH]); 370
S-H: N#CC=CC=C[S] + hydrogen atom ([H]); 331

**N#CCC(N)CCN**

C-C: [C]#N + [CH2]C(N)CCN; 515
N-H: N#CCC([NH])CCN + hydrogen atom ([H]); 429
C-H: N#CCC(N)[CH]CN + hydrogen atom ([H]); 420
N-H: N#CCC(N)CC[NH] + hydrogen atom ([H]); 418
C-H: N#C[CH]C(N)CCN + hydrogen atom ([H]); 393
C-H: N#CCC(N)C[CH]N + hydrogen atom ([H]); 384
C-H: N#CC[C](N)CCN + hydrogen atom ([H]); 378
C-N: N#CC[CH]CCN + amino radical ([NH2]); 365
C-N: [CH2]CC(N)CC#N + amino radical ([NH2]); 361
C-C: N#CC[CH]N + [CH2]CN; 354
C-C: [CH2]C(N)CC#N + [CH2]N; 351
C-C: [CH2]C#N + N[CH]CCN; 329